# Bonds broken and formed (calculated, isolated molecules, 298.15 K, bond dissociation enthalpies in kcal/mol, ±0.5 kcal/mol)

COC(=O)C(N)C(=O)OCc1ccccc1 + Br -> NBr + COC(=O)CC(=O)OCc1ccccc1
Broken: N-C in COC(=O)C(N)C(=O)OCc1ccccc1 82.2, Br-H in Br 87.2
Formed: N-Br in NBr 52.1, C-H in COC(=O)CC(=O)OCc1ccccc1 97.1
ΔH = 169.4 - 149.2 = 20.2 kcal/mol

CC(C)(C)C(O)C(=O)OCCl + S -> CC(C)(C)C(O)S + O=COCCl
Broken: C-C in CC(C)(C)C(O)C(=O)OCCl 91.0, S-H in S 90.9
Formed: C-S in CC(C)(C)C(O)S 72.8, C-H in O=COCCl 98.0
ΔH = 181.9 - 170.8 = 11.1 kcal/mol

OOCCS + [H][H] -> O + OCCS
Broken: O-O in OOCCS 44.4, H-H in [H][H] 104.1
Formed: O-H in O 118.6, O-H in OCCS 106.4
ΔH = 148.5 - 225.0 = -76.5 kcal/mol